# Calculated electron affinities of radicals (isolated molecules, 298.15 K, from a machine-learned potential, ±0.02 eV)

| radical | anion | electron affinity (eV) |
| --- | --- | --- |
| CC(F)[CH]S(C)(=O)=O | CC(F)[CH-]S(C)(=O)=O | 2.637 |
| [CH2]S(=O)(=O)CC(C)F | [CH2-]S(=O)(=O)CC(C)F | 2.426 |
| C[C](C)C#[N+][O-] | C[C-](C)C#[N+][O-] | 1.307 |